Electron affinities of radicals, computed (gas phase, 298.15 K, machine-learned potential, ±1.7 kJ/mol)

radical: anion | electron affinity (kJ/mol)
- CC(C)([O])O: CC(C)([O-])O | 231.7